# Enthalpies of homolysis (computed, gas phase, 298.15 K, machine-learned potential, ±0.5 kcal/mol)

## N#CCC(CO)CCc1ccccc1

{"bond": "C-C", "radicals_formed": "[CH2]C(CO)CC#N + [CH2]c1ccccc1", "enthalpy_of_homolysis_kcal_per_mol": 77.9}
{"bond": "C-C", "radicals_formed": "[CH2]C#N + OC[CH]CCc1ccccc1", "enthalpy_of_homolysis_kcal_per_mol": 84.2}
{"bond": "C-C", "radicals_formed": "N#CC[CH]CCc1ccccc1 + [CH2]O", "enthalpy_of_homolysis_kcal_per_mol": 86.4}
{"bond": "C-H", "radicals_formed": "N#CCC(CO)C[CH]c1ccccc1 + [H]", "enthalpy_of_homolysis_kcal_per_mol": 88.5}
{"bond": "C-C", "radicals_formed": "N#CC[CH]CO + [CH2]Cc1ccccc1", "enthalpy_of_homolysis_kcal_per_mol": 91.5}
{"bond": "C-H", "radicals_formed": "N#C[CH]C(CO)CCc1ccccc1 + [H]", "enthalpy_of_homolysis_kcal_per_mol": 93.5}
{"bond": "C-O", "radicals_formed": "[CH2]C(CC#N)CCc1ccccc1 + [OH]", "enthalpy_of_homolysis_kcal_per_mol": 95.2}
{"bond": "C-H", "radicals_formed": "N#CCC([CH]O)CCc1ccccc1 + [H]", "enthalpy_of_homolysis_kcal_per_mol": 95.6}
{"bond": "C-H", "radicals_formed": "N#CC[C](CO)CCc1ccccc1 + [H]", "enthalpy_of_homolysis_kcal_per_mol": 97.8}
{"bond": "C-H", "radicals_formed": "N#CCC([CH]Cc1ccccc1)CO + [H]", "enthalpy_of_homolysis_kcal_per_mol": 99.0}
{"bond": "C-C", "radicals_formed": "[CH2]CC(CO)CC#N + [c]1ccccc1", "enthalpy_of_homolysis_kcal_per_mol": 102.6}
{"bond": "O-H", "radicals_formed": "N#CCC(C[O])CCc1ccccc1 + [H]", "enthalpy_of_homolysis_kcal_per_mol": 105.5}
{"bond": "C-H", "radicals_formed": "N#CCC(CO)CCc1[c]cccc1 + [H]", "enthalpy_of_homolysis_kcal_per_mol": 112.4}
{"bond": "C-H", "radicals_formed": "N#CCC(CO)CCc1c[c]ccc1 + [H]", "enthalpy_of_homolysis_kcal_per_mol": 112.5}
{"bond": "C-H", "radicals_formed": "N#CCC(CO)CCc1cc[c]cc1 + [H]", "enthalpy_of_homolysis_kcal_per_mol": 112.9}
{"bond": "C-C", "radicals_formed": "[C]#N + [CH2]C(CO)CCc1ccccc1", "enthalpy_of_homolysis_kcal_per_mol": 122.2}

## CC1(S)OCCO1

{"bond": "C-S", "radicals_formed": "C[C]1OCCO1 + [SH]", "enthalpy_of_homolysis_kcal_per_mol": 71.2}
{"bond": "C-C", "radicals_formed": "[CH3] + S[C]1OCCO1", "enthalpy_of_homolysis_kcal_per_mol": 88.0}
{"bond": "S-H", "radicals_formed": "CC1([S])OCCO1 + [H]", "enthalpy_of_homolysis_kcal_per_mol": 88.6}
{"bond": "C-H", "radicals_formed": "CC1(S)O[CH]CO1 + [H]", "enthalpy_of_homolysis_kcal_per_mol": 96.3}
{"bond": "C-H", "radicals_formed": "[CH2]C1(S)OCCO1 + [H]", "enthalpy_of_homolysis_kcal_per_mol": 103.2}

## CC#C[SiH2]OCCOC

{"bond": "C-O", "radicals_formed": "CC#C[SiH2]OCC[O] + [CH3]", "enthalpy_of_homolysis_kcal_per_mol": 84.5}
{"bond": "C-C", "radicals_formed": "[CH2]O[SiH2]C#CC + [CH2]OC", "enthalpy_of_homolysis_kcal_per_mol": 84.9}
{"bond": "C-O", "radicals_formed": "[CH2]CO[SiH2]C#CC + C[O]", "enthalpy_of_homolysis_kcal_per_mol": 86.8}
{"bond": "C-H", "radicals_formed": "[CH2]C#C[SiH2]OCCOC + [H]", "enthalpy_of_homolysis_kcal_per_mol": 90.4}
{"bond": "Si-H", "radicals_formed": "CC#C[SiH]OCCOC + [H]", "enthalpy_of_homolysis_kcal_per_mol": 92.6}
{"bond": "C-H", "radicals_formed": "CC#C[SiH2]OC[CH]OC + [H]", "enthalpy_of_homolysis_kcal_per_mol": 95.1}
{"bond": "C-H", "radicals_formed": "CC#C[SiH2]O[CH]COC + [H]", "enthalpy_of_homolysis_kcal_per_mol": 95.7}
{"bond": "C-H", "radicals_formed": "[CH2]OCCO[SiH2]C#CC + [H]", "enthalpy_of_homolysis_kcal_per_mol": 96.6}
{"bond": "C-O", "radicals_formed": "CC#C[SiH2][O] + [CH2]COC", "enthalpy_of_homolysis_kcal_per_mol": 97.8}
{"bond": "O-Si", "radicals_formed": "CC#C[SiH2] + COCC[O]", "enthalpy_of_homolysis_kcal_per_mol": 114.6}
{"bond": "C-C", "radicals_formed": "[CH3] + [C]#C[SiH2]OCCOC", "enthalpy_of_homolysis_kcal_per_mol": 124.6}
{"bond": "C-Si", "radicals_formed": "[C]#CC + COCCO[SiH2]", "enthalpy_of_homolysis_kcal_per_mol": 130.7}

## C#Cc1cc(Cl)c(NN)cc1C(C)c1ccccc1

{"bond": "N-N", "radicals_formed": "C#Cc1cc(Cl)c([NH])cc1C(C)c1ccccc1 + [NH2]", "enthalpy_of_homolysis_kcal_per_mol": 53.0}
{"bond": "C-C", "radicals_formed": "C#Cc1cc(Cl)c(NN)cc1[CH]c1ccccc1 + [CH3]", "enthalpy_of_homolysis_kcal_per_mol": 71.4}
{"bond": "N-H", "radicals_formed": "C#Cc1cc(Cl)c([N]N)cc1C(C)c1ccccc1 + [H]", "enthalpy_of_homolysis_kcal_per_mol": 77.6}
{"bond": "N-H", "radicals_formed": "C#Cc1cc(Cl)c(N[NH])cc1C(C)c1ccccc1 + [H]", "enthalpy_of_homolysis_kcal_per_mol": 79.7}
{"bond": "C-H", "radicals_formed": "C#Cc1cc(Cl)c(NN)cc1[C](C)c1ccccc1 + [H]", "enthalpy_of_homolysis_kcal_per_mol": 85.1}
{"bond": "C-N", "radicals_formed": "C#Cc1cc(Cl)[c]cc1C(C)c1ccccc1 + [NH]N", "enthalpy_of_homolysis_kcal_per_mol": 86.9}
{"bond": "C-C", "radicals_formed": "C#Cc1cc(Cl)c(NN)cc1[CH]C + [c]1ccccc1", "enthalpy_of_homolysis_kcal_per_mol": 88.5}
{"bond": "C-C", "radicals_formed": "C#Cc1[c]cc(NN)c(Cl)c1 + C[CH]c1ccccc1", "enthalpy_of_homolysis_kcal_per_mol": 91.7}
{"bond": "C-Cl", "radicals_formed": "C#Cc1c[c]c(NN)cc1C(C)c1ccccc1 + [Cl]", "enthalpy_of_homolysis_kcal_per_mol": 97.2}
{"bond": "C-H", "radicals_formed": "C#Cc1cc(Cl)c(NN)cc1C([CH2])c1ccccc1 + [H]", "enthalpy_of_homolysis_kcal_per_mol": 101.9}
{"bond": "C-H", "radicals_formed": "C#Cc1cc(Cl)c(NN)cc1C(C)c1[c]cccc1 + [H]", "enthalpy_of_homolysis_kcal_per_mol": 111.0}
{"bond": "C-H", "radicals_formed": "C#Cc1cc(Cl)c(NN)[c]c1C(C)c1ccccc1 + [H]", "enthalpy_of_homolysis_kcal_per_mol": 112.0}
{"bond": "C-H", "radicals_formed": "C#Cc1cc(Cl)c(NN)cc1C(C)c1cc[c]cc1 + [H]", "enthalpy_of_homolysis_kcal_per_mol": 112.0}
{"bond": "C-H", "radicals_formed": "C#Cc1cc(Cl)c(NN)cc1C(C)c1c[c]ccc1 + [H]", "enthalpy_of_homolysis_kcal_per_mol": 112.4}
{"bond": "C-H", "radicals_formed": "C#Cc1[c]c(Cl)c(NN)cc1C(C)c1ccccc1 + [H]", "enthalpy_of_homolysis_kcal_per_mol": 114.2}
{"bond": "C-H", "radicals_formed": "[C]#Cc1cc(Cl)c(NN)cc1C(C)c1ccccc1 + [H]", "enthalpy_of_homolysis_kcal_per_mol": 124.4}
{"bond": "C-C", "radicals_formed": "[C]#C + CC(c1[c]cc(Cl)c(NN)c1)c1ccccc1", "enthalpy_of_homolysis_kcal_per_mol": 140.8}